## Bond lengths and angles, calculated (isolated molecules, atoms numbered as in the SMILES, hydrogens last)

### CO/C(CCN)=N\Cc1ccc(N)cc1

| bond | length (Å) |
| --- | --- |
| C1-O2 | 1.422 |
| O2-C3 | 1.363 |
| C3-C4 | 1.503 |
| C4-C5 | 1.519 |
| C5-N6 | 1.459 |
| C3=N7 | 1.266 |
| N7-C8 | 1.457 |
| C8-C9 | 1.505 |
| C9:C10 | 1.391 |
| C10:C11 | 1.390 |
| C11:C12 | 1.393 |
| C12-N13 | 1.402 |
| C12:C14 | 1.396 |
| C14:C15 | 1.387 |
| C15:C9 | 1.394 |

| angle | value (degrees) |
| --- | --- |
| C1-O2-C3 | 119.5 |
| O2-C3-C4 | 118.6 |
| O2-C3-N7 | 119.9 |
| C4-C3-N7 | 121.4 |
| C3-C4-C5 | 112.8 |
| C4-C5-N6 | 110.3 |
| C3-N7-C8 | 117.5 |
| N7-C8-C9 | 111.2 |
| C8-C9-C10 | 120.9 |
| C8-C9-C15 | 121.2 |
| C10-C9-C15 | 118.0 |
| C9-C10-C11 | 121.4 |
| C10-C11-C12 | 120.3 |
| C11-C12-N13 | 120.8 |

### CO/C(CCN)=N\Cc1ccccc1

| bond | length (Å) |
| --- | --- |
| C1-O2 | 1.422 |
| O2-C3 | 1.363 |
| C3-C4 | 1.502 |
| C4-C5 | 1.528 |
| C5-N6 | 1.454 |
| C3=N7 | 1.266 |
| N7-C8 | 1.452 |
| C8-C9 | 1.509 |
| C9:C10 | 1.396 |
| C10:C11 | 1.388 |
| C11:C12 | 1.392 |
| C12:C13 | 1.389 |
| C13:C14 | 1.393 |
| C14:C9 | 1.391 |

| angle | value (degrees) |
| --- | --- |
| C1-O2-C3 | 119.6 |
| O2-C3-C4 | 118.7 |
| O2-C3-N7 | 119.9 |
| C4-C3-N7 | 121.4 |
| C3-C4-C5 | 113.3 |
| C4-C5-N6 | 116.1 |
| C3-N7-C8 | 117.6 |
| N7-C8-C9 | 112.2 |
| C8-C9-C10 | 118.8 |
| C8-C9-C14 | 122.3 |
| C10-C9-C14 | 118.9 |
| C9-C10-C11 | 120.9 |
| C10-C11-C12 | 120.0 |
| C11-C12-C13 | 119.5 |